Computed bonds broken and formed (gas phase, 298.15 K, bond dissociation enthalpies in kJ/mol, ±3 kJ/mol):

CC(C)(C)c1cccc(C=CCC2CC2)c1 + F -> FC1CC1 + CC=Cc1cccc(C(C)(C)C)c1: ΔH 55.4 kJ/mol
  broken: C-C in CC(C)(C)c1cccc(C=CCC2CC2)c1 332.4, F-H in F 570.3
  formed: C-F in FC1CC1 501.2, C-H in CC=Cc1cccc(C(C)(C)C)c1 346.1